Vibrations, calculated (gas phase, harmonic):

C(=C/Cc1ccccc1)/C=N\[C@@H]1CO1, C12H13NO

Frequencies (harmonic, cm-1): 16, 19, 31, 49, 124, 161, 179, 234, 296, 320, 372, 410, 423, 483, 519, 570, 605, 628, 709, 712, 755, 765, 797, 850, 853, 859, 923, 937, 958, 973, 988, 1002, 1006, 1018, 1020, 1050, 1080, 1099, 1115, 1136, 1154, 1172, 1173, 1200, 1220, 1225, 1279, 1292, 1308, 1338, 1366, 1392, 1417, 1460, 1486, 1494, 1528, 1533, 1633, 1652, 1658, 1696, 3050, 3099, 3115, 3133, 3142, 3152, 3171, 3172, 3186, 3196, 3208, 3214, 3228
Zero-point energy: 585 kJ/mol
Entropy at 298.15 K (vibrations below 60 cm^-1 counted as 60): 473.9 J/(mol K)
Rotational constants (GHz): 1.838, 0.266, 0.249

O=C(S)CCCO, C4H8O2S

Frequencies (harmonic, cm-1): 20, 114, 137, 228, 296, 322, 354, 401, 462, 484, 531, 716, 835, 845, 914, 943, 1025, 1052, 1100, 1128, 1186, 1241, 1298, 1366, 1386, 1405, 1441, 1457, 1484, 1525, 1756, 2712, 3019, 3042, 3052, 3078, 3086, 3103, 3812
Zero-point energy: 313 kJ/mol
Entropy at 298.15 K (vibrations below 60 cm^-1 counted as 60): 374.0 J/(mol K)
Rotational constants (GHz): 4.096, 1.212, 1.140

COC(=O)c1ccccc1C(C)C, C11H14O2

Frequencies (harmonic, cm-1): 32, 76, 92, 125, 145, 169, 199, 221, 256, 267, 286, 336, 354, 366, 409, 456, 532, 558, 585, 671, 726, 761, 774, 816, 840, 895, 916, 935, 977, 978, 1005, 1006, 1056, 1094, 1104, 1141, 1158, 1181, 1186, 1188, 1223, 1240, 1290, 1309, 1332, 1338, 1391, 1399, 1420, 1477, 1482, 1491, 1496, 1497, 1508, 1513, 1518, 1530, 1622, 1650, 1772, 3029, 3036, 3065, 3092, 3102, 3116, 3119, 3134, 3146, 3179, 3184, 3199, 3208, 3221
Zero-point energy: 599 kJ/mol
Entropy at 298.15 K (vibrations below 60 cm^-1 counted as 60): 467.4 J/(mol K)
Rotational constants (GHz): 1.030, 0.683, 0.453

C1CN[C@@H]2[C@@H]3OCC[C@@H]3N[C@@H]2C1, C9H16N2O

Frequencies (harmonic, cm-1): 79, 119, 187, 220, 225, 266, 335, 393, 434, 466, 528, 573, 636, 649, 693, 786, 808, 836, 843, 863, 876, 910, 913, 934, 951, 971, 997, 1016, 1048, 1053, 1077, 1110, 1118, 1135, 1139, 1170, 1178, 1202, 1220, 1242, 1263, 1271, 1287, 1302, 1317, 1322, 1334, 1345, 1356, 1365, 1370, 1379, 1392, 1397, 1408, 1465, 1485, 1490, 1498, 1505, 1525, 1526, 2948, 2974, 3022, 3023, 3039, 3046, 3060, 3063, 3072, 3086, 3096, 3101, 3116, 3127, 3473, 3546
Zero-point energy: 667 kJ/mol
Entropy at 298.15 K (vibrations below 60 cm^-1 counted as 60): 398.3 J/(mol K)
Rotational constants (GHz): 1.911, 0.789, 0.660